## Conformers, computed (gas phase, atoms numbered as in the SMILES, hydrogens last, ±0.1 kcal/mol)

### CC(=O)Nc1ccnnc1

| conformer | shape | relative energy (kcal/mol) |
| --- | --- | --- |
| 1 | C1-C2-N4-C5 -178°; C2-N4-C5-C6 -1° | 0.00 |
| 2 | C1-C2-N4-C5 -177°; C2-N4-C5-C6 179° | 1.55 |
| 3 | C1-C2-N4-C5 0°; C2-N4-C5-C6 0° | 4.02 |
| 4 | C1-C2-N4-C5 1°; C2-N4-C5-C6 179° | 4.67 |

17
CC(=O)Nc1ccnnc1 conformer 1, 0.00 kcal/mol
C 0.2388 0.7162 -2.9548
C -0.1591 0.8358 -1.5054
O -0.8577 1.7314 -1.0837
N 0.3200 -0.1825 -0.7093
C 0.0955 -0.3704 0.6515
C -0.6542 0.4533 1.4693
C -0.7394 0.0744 2.8083
N -0.1647 -0.9984 3.3411
N 0.5561 -1.7915 2.5434
C 0.6787 -1.4908 1.2623
H 0.2026 1.7019 -3.4054
H -0.4775 0.0741 -3.4666
H 1.2327 0.2902 -3.0776
H 0.9006 -0.8708 -1.1565
H -1.1420 1.3365 1.0963
H -1.3085 0.6741 3.5049
H 1.2783 -2.1835 0.6822

17
CC(=O)Nc1ccnnc1 conformer 2, 1.55 kcal/mol
C -0.2568 1.3835 2.7276
C 0.4750 0.6842 1.6094
O 1.6467 0.3872 1.6749
N -0.3216 0.3892 0.5221
C 0.0278 -0.2970 -0.6396
C -0.9367 -0.5156 -1.6071
C -0.5557 -1.2030 -2.7496
N 0.6753 -1.6609 -2.9667
N 1.6028 -1.4494 -2.0375
C 1.3100 -0.7964 -0.9154
H 0.4616 1.9586 3.3017
H -0.7003 0.6329 3.3812
H -1.0476 2.0373 2.3649
H -1.2799 0.6887 0.5762
H -1.9540 -0.1677 -1.4844
H -1.2662 -1.4033 -3.5392
H 2.1196 -0.6683 -0.2183

17
CC(=O)Nc1ccnnc1 conformer 3, 4.02 kcal/mol
C -0.9893 0.8039 2.0318
C -0.8788 -0.6727 1.7872
O -1.2774 -1.4937 2.5845
N -0.3027 -1.1283 0.6107
C 0.2431 -0.5029 -0.5003
C 0.3712 0.8517 -0.7446
C 0.9630 1.2208 -1.9521
N 1.4083 0.3811 -2.8768
N 1.2846 -0.9299 -2.6423
C 0.7333 -1.3449 -1.5179
H -1.4614 0.9379 2.9982
H -0.0060 1.2711 2.0385
H -1.5947 1.2794 1.2617
H -0.2968 -2.1371 0.5835
H 0.0452 1.6171 -0.0640
H 1.0877 2.2678 -2.1918
H 0.6706 -2.4212 -1.4062

17
CC(=O)Nc1ccnnc1 conformer 4, 4.67 kcal/mol
C -0.7085 0.8173 2.2937
C -1.4789 1.1033 1.0381
O -2.5054 1.7485 1.0426
N -1.0197 0.6259 -0.1812
C 0.0696 -0.1346 -0.5852
C 0.1928 -0.4347 -1.9344
C 1.2785 -1.1933 -2.3379
N 2.2165 -1.6555 -1.5115
N 2.1055 -1.3701 -0.2200
C 1.0862 -0.6459 0.2350
H -1.2463 1.2817 3.1122
H 0.2966 1.2317 2.2369
H -0.6322 -0.2541 2.4699
H -1.6458 0.9019 -0.9231
H -0.5354 -0.0871 -2.6546
H 1.4159 -1.4518 -3.3783
H 1.1106 -0.4831 1.2978

### CC(=O)Nc1ccnnn1

| conformer | shape | relative energy (kcal/mol) |
| --- | --- | --- |
| 1 | C1-C2-N4-C5 177°; C2-N4-C5-C6 0° | 0.00 |
| 2 | C1-C2-N4-C5 -1°; C2-N4-C5-C6 -179° | 4.61 |
| 3 | C1-C2-N4-C5 0°; C2-N4-C5-C6 0° | 5.43 |

16
CC(=O)Nc1ccnnn1 conformer 1, 0.00 kcal/mol
C 1.9688 -2.2076 -0.1617
C 1.3547 -0.8338 -0.2121
O 2.0013 0.1693 -0.4238
N -0.0021 -0.8118 0.0334
C -0.8263 0.2961 0.1076
C -0.4304 1.6163 -0.0558
C -1.4564 2.5270 0.0711
N -2.7250 2.1829 0.3255
N -3.0205 0.9052 0.4674
N -2.1004 -0.0305 0.3647
H 1.2519 -2.9980 -0.3710
H 2.7842 -2.2481 -0.8764
H 2.3796 -2.3640 0.8349
H -0.4855 -1.6815 0.1904
H 0.5888 1.8901 -0.2630
H -1.2826 3.5885 -0.0312

16
CC(=O)Nc1ccnnn1 conformer 2, 4.61 kcal/mol
C 1.8435 0.1028 1.7121
C 0.6185 0.9613 1.7317
O 0.4067 1.8019 2.5768
N -0.3542 0.8104 0.7337
C -0.4435 -0.0060 -0.3697
C -1.5513 0.0974 -1.2143
C -1.5489 -0.7518 -2.2873
N -0.5542 -1.6294 -2.5162
N 0.4534 -1.6751 -1.6812
N 0.5291 -0.8834 -0.6170
H 2.4434 0.3797 2.5720
H 2.3983 0.2487 0.7888
H 1.5768 -0.9502 1.7456
H -1.1175 1.4549 0.8717
H -2.3511 0.8011 -1.0339
H -2.3490 -0.7625 -3.0128

16
CC(=O)Nc1ccnnn1 conformer 3, 5.43 kcal/mol
C 0.2886 -0.3504 2.2080
C 1.4737 -0.5425 1.3058
O 2.5591 -0.8751 1.7251
N 1.3333 -0.3354 -0.0604
C 0.2846 0.0350 -0.8723
C -1.0246 0.3239 -0.5080
C -1.8511 0.6725 -1.5539
N -1.4510 0.7327 -2.8272
N -0.1921 0.4409 -3.1022
N 0.6606 0.1022 -2.1645
H -0.0913 0.6679 2.1419
H -0.5124 -1.0407 1.9475
H 0.6187 -0.5474 3.2214
H 2.1898 -0.4930 -0.5748
H -1.3962 0.2883 0.4997
H -2.8895 0.9211 -1.3860

### CC(=O)Nc1ccoc1S(=O)(=O)Cc1nnno1

| conformer | shape | relative energy (kcal/mol) |
| --- | --- | --- |
| 1 | C1-C2-N4-C5 -175°; C2-N4-C5-C6 -4°; O8-C9-S10-O11 -169°; C9-S10-C13-C14 56°; S10-C13-C14-N15 -98°; hydrogen bond N4-H···O11 2.08 Å | 0.00 |
| 2 | C1-C2-N4-C5 172°; C2-N4-C5-C6 8°; O8-C9-S10-O11 169°; C9-S10-C13-C14 -48°; S10-C13-C14-N15 -77°; hydrogen bond N4-H···O11 2.09 Å | 0.25 |
| 3 | C1-C2-N4-C5 -179°; C2-N4-C5-C6 -3°; O8-C9-S10-O11 -37°; C9-S10-C13-C14 -57°; S10-C13-C14-N15 98°; hydrogen bond N4-H···O12 2.08 Å | 1.35 |
| 4 | C1-C2-N4-C5 -177°; C2-N4-C5-C6 2°; O8-C9-S10-O11 172°; C9-S10-C13-C14 52°; S10-C13-C14-N15 -102°; hydrogen bond N4-H···O11 2.08 Å | 1.35 |
| 5 | C1-C2-N4-C5 -176°; C2-N4-C5-C6 2°; O8-C9-S10-O11 177°; C9-S10-C13-C14 173°; S10-C13-C14-N15 -109°; hydrogen bond N4-H···O11 2.05 Å | 2.86 |

### CC(=O)Nc1cn(C(=O)O)cn1

| conformer | shape | relative energy (kcal/mol) |
| --- | --- | --- |
| 1 | C1-C2-N4-C5 178°; C2-N4-C5-C6 1°; C6-N7-C8-O9 180°; N7-C8-O10-H18 -180° | 0.00 |
| 2 | C1-C2-N4-C5 -179°; C2-N4-C5-C6 -1°; C6-N7-C8-O9 0°; N7-C8-O10-H18 180° | 0.38 |
| 3 | C1-C2-N4-C5 -1°; C2-N4-C5-C6 0°; C6-N7-C8-O9 0°; N7-C8-O10-H18 -180° | 4.14 |
| 4 | C1-C2-N4-C5 0°; C2-N4-C5-C6 0°; C6-N7-C8-O9 -179°; N7-C8-O10-H18 -180° | 4.37 |
| 5 | C1-C2-N4-C5 -179°; C2-N4-C5-C6 0°; C6-N7-C8-O9 180°; N7-C8-O10-H18 0° | 5.09 |

19
CC(=O)Nc1cn(C(=O)O)cn1 conformer 1, 0.00 kcal/mol
C 2.2079 -3.0092 0.2484
C 1.2711 -1.9071 -0.1731
O 0.8544 -1.7962 -1.3104
N 0.9357 -1.0200 0.8096
C 0.1146 0.0811 0.6194
C -0.5283 0.5222 -0.4961
N -1.1961 1.6705 -0.0635
C -2.0129 2.5281 -0.7889
O -2.5503 3.4935 -0.3229
O -2.1105 2.1253 -2.0603
C -0.9094 1.8346 1.2674
N -0.1236 0.8963 1.7096
H 2.2833 -3.1136 1.3284
H 3.1958 -2.7977 -0.1571
H 1.8598 -3.9419 -0.1852
H 1.2880 -1.1395 1.7424
H -0.5784 0.1548 -1.4994
H -2.6863 2.7630 -2.4981
H -1.3148 2.6560 1.8300

19
CC(=O)Nc1cn(C(=O)O)cn1 conformer 2, 0.38 kcal/mol
C -2.4916 -2.7318 -0.8925
C -1.3778 -1.7170 -0.8940
O -0.6794 -1.5062 -1.8664
N -1.2156 -1.0280 0.2752
C -0.2653 -0.0370 0.4702
C 0.6808 0.4606 -0.3722
N 1.3323 1.4294 0.3903
C 2.3935 2.2048 -0.0596
O 2.8674 2.1272 -1.1556
O 2.8044 3.0428 0.9054
C 0.7377 1.4466 1.6281
N -0.2266 0.5764 1.7079
H -2.8372 -2.9825 0.1077
H -3.3269 -2.3310 -1.4643
H -2.1408 -3.6286 -1.3943
H -1.8045 -1.2236 1.0649
H 0.9520 0.2417 -1.3842
H 3.5366 3.5431 0.5273
H 1.0610 2.1133 2.4060

19
CC(=O)Nc1cn(C(=O)O)cn1 conformer 3, 4.14 kcal/mol
C 1.3188 -2.4656 0.3507
C 2.2777 -1.4402 0.8851
O 3.3662 -1.7286 1.3392
N 1.8821 -0.1236 0.8479
C 0.7203 0.4663 0.3799
C -0.4164 -0.0265 -0.1915
N -1.2020 1.1002 -0.4334
C -2.4620 1.0636 -1.0146
O -3.0069 0.0571 -1.3681
O -2.9684 2.3003 -1.1195
C -0.4947 2.1902 0.0042
N 0.6581 1.8456 0.4957
H 1.7747 -3.4420 0.4671
H 1.1101 -2.2817 -0.7028
H 0.3765 -2.4323 0.8964
H 2.5581 0.5275 1.2162
H -0.7724 -1.0002 -0.4572
H -3.8363 2.2005 -1.5268
H -0.8834 3.1894 -0.0686

19
CC(=O)Nc1cn(C(=O)O)cn1 conformer 4, 4.37 kcal/mol
C 1.0215 -0.7455 -2.4064
C -0.2348 -0.0063 -2.7708
O -0.6016 0.1434 -3.9185
N -0.9845 0.5114 -1.7414
C -0.7998 0.4762 -0.3696
C 0.1618 -0.0646 0.4341
N -0.2496 0.2553 1.7311
C 0.3560 -0.0679 2.9379
O -0.0784 0.2440 4.0104
O 1.4782 -0.7681 2.7282
C -1.4186 0.9596 1.6227
N -1.7754 1.1099 0.3822
H 0.7879 -1.6117 -1.7880
H 1.4966 -1.0709 -3.3246
H 1.7003 -0.1003 -1.8499
H -1.8192 0.9966 -2.0326
H 1.0593 -0.6202 0.2624
H 1.8387 -0.9627 3.6013
H -1.9383 1.3218 2.4915

### CC(=O)Nc1cn(C(=O)O[C@@H]2C[C@@H](Cl)[C@@H]3CSN[C@@H]32)cn1

| conformer | shape | relative energy (kcal/mol) |
| --- | --- | --- |
| 1 | C1-C2-N4-C5 177°; C2-N4-C5-C6 2°; C6-N7-C8-O9 4°; N7-C8-O10-C11 -170°; C8-O10-C11-C12 -174° | 0.00 |
| 2 | C1-C2-N4-C5 177°; C2-N4-C5-C6 2°; C6-N7-C8-O9 1°; N7-C8-O10-C11 -180°; C8-O10-C11-C12 -87° | 0.75 |
| 3 | C1-C2-N4-C5 178°; C2-N4-C5-C6 2°; C6-N7-C8-O9 179°; N7-C8-O10-C11 180°; C8-O10-C11-C12 -80° | 2.39 |
| 4 | C1-C2-N4-C5 178°; C2-N4-C5-C6 1°; C6-N7-C8-O9 -1°; N7-C8-O10-C11 179°; C8-O10-C11-C12 -85° | 2.50 |
| 5 | C1-C2-N4-C5 -179°; C2-N4-C5-C6 -2°; C6-N7-C8-O9 180°; N7-C8-O10-C11 180°; C8-O10-C11-C12 -80° | 2.55 |

### CC(=O)Nc1cn(C(=O)O[C@@H]2C[C@@H](Cl)[C@@H]3CSN[C@H]32)cn1

| conformer | shape | relative energy (kcal/mol) |
| --- | --- | --- |
| 1 | C1-C2-N4-C5 -177°; C2-N4-C5-C6 -2°; C6-N7-C8-O9 180°; N7-C8-O10-C11 -177°; C8-O10-C11-C12 -157° | 0.00 |
| 2 | C1-C2-N4-C5 -179°; C2-N4-C5-C6 -2°; C6-N7-C8-O9 179°; N7-C8-O10-C11 180°; C8-O10-C11-C12 -77° | 0.08 |
| 3 | C1-C2-N4-C5 177°; C2-N4-C5-C6 1°; C6-N7-C8-O9 2°; N7-C8-O10-C11 -178°; C8-O10-C11-C12 -74° | 0.46 |
| 4 | C1-C2-N4-C5 178°; C2-N4-C5-C6 2°; C6-N7-C8-O9 1°; N7-C8-O10-C11 -176°; C8-O10-C11-C12 -157° | 0.87 |
| 5 | C1-C2-N4-C5 177°; C2-N4-C5-C6 1°; C6-N7-C8-O9 180°; N7-C8-O10-C11 -179°; C8-O10-C11-C12 -73° | 2.11 |